Effects of one substituent, computed (gas phase, 298.15 K, machine-learned potential, ±2 kJ/mol)

**Bond dissociation enthalpy**

substituent: molecule, product, bond dissociation enthalpy (kJ/mol)
formyl: CSCSCC=O, CS[CH]SCC=O + [H], 373.9
methylthio: CSCSCSC, CS[CH]SCSC + [H], 374.3
methoxy: COCSCSC, COCS[CH]SC + [H], 375.5
mercapto: CSCSCS, CS[CH]SCS + [H], 377.7
acetoxy: CSCSCOC(C)=O, CS[CH]SCOC(C)=O + [H], 378.8
cyclopropyl: CSCSCC1CC1, CS[CH]SCC1CC1 + [H], 379.4
phenyl: CSCSCc1ccccc1, CS[CH]SCc1ccccc1 + [H], 380.3
fluoro: CSCSCF, CS[CH]SCF + [H], 380.6
trifluoromethyl: CSCSCC(F)(F)F, CS[CH]SCC(F)(F)F + [H], 381.8
bromo: CSCSCBr, CS[CH]SCBr + [H], 382.1
chloro: CSCSCCl, CS[CH]SCCl + [H], 382.5
hydroxy: CSCSCO, CS[CH]SCO + [H], 383.5

**Proton affinity**

substituent: molecule, product, proton affinity (kJ/mol)
nitro: O=C(O)N[N+](=O)[O-], O=[N+]([O-])NC(O)=[OH+], 768.6
chloro: O=C(O)NCl, OC(=[OH+])NCl, 803.4
fluoromethyl: O=C(O)NCF, OC(=[OH+])NCF, 807.4
mercapto: O=C(O)NS, OC(=[OH+])NS, 809.4
ethynyl: C#CNC(=O)O, C#CNC(O)=[OH+], 811.7
chloromethyl: O=C(O)NCCl, OC(=[OH+])NCCl, 814.6
methylsulfonyl: CS(=O)(=O)NC(=O)O, CS(=O)(=O)NC(O)=[OH+], 818.6
carboxy: O=C(O)NC(=O)O, O=C(O)NC(O)=[OH+], 820.7
dihydroxyboryl: O=C(O)NB(O)O, OB(O)NC(O)=[OH+], 838.0
methoxycarbonyl: COC(=O)NC(=O)O, COC(=O)NC(O)=[OH+], 840.8
propargyl: C#CCNC(=O)O, C#CCNC(O)=[OH+], 849.4
tert-butyl: CC(C)(C)NC(=O)O, CC(C)(C)NC(O)=[OH+], 856.3

substituent: molecule, product, proton affinity (kJ/mol)
cyano: CCc1cccc(NCC#N)c1, CCc1cccc([NH2+]CC#N)c1, 867.7
trifluoromethyl: CCc1cccc(NCC(F)(F)F)c1, CCc1cccc([NH2+]CC(F)(F)F)c1, 884.8
methylsulfonyl: CCc1cccc(NCS(C)(=O)=O)c1, CCc1cccc([NH2+]CS(C)(=O)=O)c1, 887.7
mercapto: CCc1cccc(NCS)c1, CCc1cccc([NH2+]CS)c1, 906.8
acetyl: CCc1cccc(NCC(C)=O)c1, CCc1cccc([NH2+]CC(C)=O)c1, 928.5
carbamoyl: CCc1cccc(NCC(N)=O)c1, CCc1cccc([NH2+]CC(N)=O)c1, 931.8
methyl: CCNc1cccc(CC)c1, CC[NH2+]c1cccc(CC)c1, 933.4
dimethylamino: CCc1cccc(NCN(C)C)c1, CCc1cccc([NH2+]CN(C)C)c1, 937.5
ethyl: CCCNc1cccc(CC)c1, CCC[NH2+]c1cccc(CC)c1, 937.7
cyclopropyl: CCc1cccc(NCC2CC2)c1, CCc1cccc([NH2+]CC2CC2)c1, 941.8
acetamido: CCc1cccc(NCNC(C)=O)c1, CCc1cccc([NH2+]CNC(C)=O)c1, 943.5
aminomethyl: CCc1cccc(NCCN)c1, CCc1cccc([NH2+]CCN)c1, 959.9